# Computed enthalpies of homolysis (gas phase, 298.15 K, some bonds left out, ±0.02 eV)

## NC#CC(O)c1nnon1

| bond | radicals formed | enthalpy of homolysis (eV) |
| --- | --- | --- |
| C-N | [NH2] + [C]#CC(O)c1nnon1 | 5.336 |
| O-H | NC#CC([O])c1nnon1 + [H] | 4.757 |
| C-C | NC#C[CH]O + [c]1nnon1 | 4.219 |
| C-C | [C]#CN + O[CH]c1nnon1 | 3.946 |
| N-H | [NH]C#CC(O)c1nnon1 + [H] | 3.812 |
| C-H | NC#C[C](O)c1nnon1 + [H] | 3.302 |
| C-O | NC#C[CH]c1nnon1 + [OH] | 3.115 |

## NC#CN1CC1

| bond | radicals formed | enthalpy of homolysis (eV) |
| --- | --- | --- |
| C-N | [NH2] + [C]#CN1CC1 | 4.726 |
| C-H | NC#CN1[CH]C1 + [H] | 4.550 |
| C-N | [C]#CN + C1C[N]1 | 4.018 |
| N-H | [NH]C#CN1CC1 + [H] | 3.550 |

## NC(=O)C(=NC1(C(F)(F)F)CCCC1)c1cncnn1

| bond | radicals formed | enthalpy of homolysis (eV) |
| --- | --- | --- |
| C-F | NC(=O)C(=NC1([C](F)F)CCCC1)c1cncnn1 + [F] | 5.446 |
| N-H | [NH]C(=O)C(=NC1(C(F)(F)F)CCCC1)c1cncnn1 + [H] | 4.977 |
| C-H | NC(=O)C(=NC1(C(F)(F)F)CCCC1)c1cn[c]nn1 + [H] | 4.796 |
| C-H | NC(=O)C(=NC1(C(F)(F)F)CCCC1)c1[c]ncnn1 + [H] | 4.616 |
| C-H | NC(=O)C(=NC1(C(F)(F)F)[CH]CCC1)c1cncnn1 + [H] | 4.300 |
| C-H | NC(=O)C(=NC1(C(F)(F)F)C[CH]CC1)c1cncnn1 + [H] | 4.282 |
| C-C | NC(=O)[C]=NC1(C(F)(F)F)CCCC1 + [c]1cncnn1 | 4.257 |
| C-N | [NH2] + O=[C]C(=NC1(C(F)(F)F)CCCC1)c1cncnn1 | 4.159 |
| C-C | N[C]=O + FC(F)(F)C1(N=[C]c2cncnn2)CCCC1 | 3.585 |
| C-N | [N]=C(C(N)=O)c1cncnn1 + FC(F)(F)[C]1CCCC1 | 3.183 |
| C-C | NC(=O)C(=N[C]1CCCC1)c1cncnn1 + F[C](F)F | 3.075 |

## NC(=O)C(=O)C1CCOCC1

| bond | radicals formed | enthalpy of homolysis (eV) |
| --- | --- | --- |
| N-H | [NH]C(=O)C(=O)C1CCOCC1 + [H] | 5.005 |
| C-N | [NH2] + O=[C]C(=O)C1CCOCC1 | 4.393 |
| C-H | NC(=O)C(=O)C1[CH]COCC1 + [H] | 4.351 |
| C-H | NC(=O)C(=O)C1C[CH]OCC1 + [H] | 4.173 |
| C-H | NC(=O)C(=O)[C]1CCOCC1 + [H] | 3.838 |
| C-C | NC(=O)[C]=O + [CH]1CCOCC1 | 3.826 |
| C-C | N[C]=O + O=[C]C1CCOCC1 | 3.472 |

## NC(=O)C(=O)c1ccccc1NS(=O)(=O)C1CCCCC1

| bond | radicals formed | enthalpy of homolysis (eV) |
| --- | --- | --- |
| N-H | [NH]C(=O)C(=O)c1ccccc1NS(=O)(=O)C1CCCCC1 + [H] | 4.981 |
| C-H | NC(=O)C(=O)c1ccc[c]c1NS(=O)(=O)C1CCCCC1 + [H] | 4.876 |
| C-H | NC(=O)C(=O)c1c[c]ccc1NS(=O)(=O)C1CCCCC1 + [H] | 4.852 |
| C-H | NC(=O)C(=O)c1cc[c]cc1NS(=O)(=O)C1CCCCC1 + [H] | 4.808 |
| C-H | NC(=O)C(=O)c1[c]cccc1NS(=O)(=O)C1CCCCC1 + [H] | 4.745 |
| C-N | NC(=O)C(=O)c1[c]cccc1 + [NH]S(=O)(=O)C1CCCCC1 | 4.453 |
| C-C | NC(=O)[C]=O + O=S(=O)(Nc1[c]cccc1)C1CCCCC1 | 4.407 |
| C-H | NC(=O)C(=O)c1ccccc1NS(=O)(=O)C1C[CH]CCC1 + [H] | 4.306 |
| C-H | NC(=O)C(=O)c1ccccc1NS(=O)(=O)C1CC[CH]CC1 + [H] | 4.244 |
| C-H | NC(=O)C(=O)c1ccccc1NS(=O)(=O)C1[CH]CCCC1 + [H] | 4.228 |
| C-N | [NH2] + O=[C]C(=O)c1ccccc1NS(=O)(=O)C1CCCCC1 | 4.193 |
| C-H | NC(=O)C(=O)c1ccccc1NS(=O)(=O)[C]1CCCCC1 + [H] | 4.129 |
| N-H | NC(=O)C(=O)c1ccccc1[N]S(=O)(=O)C1CCCCC1 + [H] | 4.066 |
| C-C | N[C]=O + O=[C]c1ccccc1NS(=O)(=O)C1CCCCC1 | 3.289 |
| C-S | NC(=O)C(=O)c1ccccc1N[S](=O)=O + [CH]1CCCCC1 | 3.235 |
| N-S | [NH]c1ccccc1C(=O)C(N)=O + O=[S](=O)C1CCCCC1 | 2.731 |

## NC(=O)C(CCO)Oc1nnno1

| bond | radicals formed | enthalpy of homolysis (eV) |
| --- | --- | --- |
| N-H | [NH]C(=O)C(CCO)Oc1nnno1 + [H] | 4.977 |
| O-H | NC(=O)C(CC[O])Oc1nnno1 + [H] | 4.649 |
| C-N | [NH2] + O=[C]C(CCO)Oc1nnno1 | 4.402 |
| C-H | NC(=O)C([CH]CO)Oc1nnno1 + [H] | 4.338 |
| C-O | [CH2]CC(Oc1nnno1)C(N)=O + [OH] | 4.172 |
| C-H | NC(=O)C(C[CH]O)Oc1nnno1 + [H] | 4.166 |
| C-H | NC(=O)[C](CCO)Oc1nnno1 + [H] | 4.140 |
| C-C | [CH2]C(Oc1nnno1)C(N)=O + [CH2]O | 3.927 |
| C-C | N[C]=O + OCC[CH]Oc1nnno1 | 3.802 |
| C-O | NC(=O)[CH]CCO + [O]c1nnno1 | 3.054 |

## NC(=O)C(CO)c1nnon1

| bond | radicals formed | enthalpy of homolysis (eV) |
| --- | --- | --- |
| N-H | [NH]C(=O)C(CO)c1nnon1 + [H] | 4.958 |
| C-C | NC(=O)[CH]CO + [c]1nnon1 | 4.760 |
| O-H | NC(=O)C(C[O])c1nnon1 + [H] | 4.676 |
| C-N | [NH2] + O=[C]C(CO)c1nnon1 | 4.445 |
| C-O | [CH2]C(C(N)=O)c1nnon1 + [OH] | 4.209 |
| C-H | NC(=O)C([CH]O)c1nnon1 + [H] | 4.152 |
| C-H | NC(=O)[C](CO)c1nnon1 + [H] | 3.767 |
| C-C | N[C]=O + OC[CH]c1nnon1 | 3.403 |
| C-C | NC(=O)[CH]c1nnon1 + [CH2]O | 3.319 |